## Pyramid cut from silicon carbide, C23H44Si21, heated, 1.5 ps at each temperature, computed

temperature (K),bonds left from before heating,pieces,outcome
300,100%,1,holds its shape
700,100%,1,holds its shape
1100,100%,1,holds its shape
1600,100%,1,holds its shape
2200,100%,1,holds its shape